# Deprotonation enthalpies of CCN=CCC(=O)O (computed, isolated molecules, 298.15 K, machine-learned potential, ±0.5 kcal/mol)

ion formed: atom; deprotonation enthalpy (kcal/mol)
CCN=CCC(=O)[O-]: O; 341.4
CCN=C[CH-]C(=O)O: C; 342.3